Conformers, calculated (isolated molecules, atoms numbered as in the SMILES, hydrogens last, ±0.004 eV)

c1ncc(OC[C@H]2OCC[C@@H]3NCC[C@@H]23)[nH]1:

conformer: shape, ΔE (eV)
1: C3-C4-O5-C6 -109°; C4-O5-C6-C7 -97°; O5-C6-C7-O8 69°; C6 on C7 axial; N12 on C11 equatorial; C14 on C15 equatorial; hydrogen bond N16-H···O8 2.10 Å, 0.000
2: C3-C4-O5-C6 -2°; C4-O5-C6-C7 -180°; O5-C6-C7-O8 -76°; C6 on C7 axial; N12 on C11 equatorial; C14 on C15 equatorial, 0.024
3: C3-C4-O5-C6 3°; C4-O5-C6-C7 177°; O5-C6-C7-O8 153°; C6 on C7 axial; N12 on C11 equatorial; C14 on C15 equatorial, 0.031
4: C3-C4-O5-C6 0°; C4-O5-C6-C7 -179°; O5-C6-C7-O8 59°; C6 on C7 axial; N12 on C11 equatorial; C14 on C15 equatorial, 0.033
5: C3-C4-O5-C6 -1°; C4-O5-C6-C7 -79°; O5-C6-C7-O8 154°; C6 on C7 axial; N12 on C11 equatorial; C14 on C15 equatorial, 0.052

CO[C@H](C)CCl:

1: C1-O2-C3-C4 -155°; O2-C3-C5-Cl6 -172°, 0.000
2: C1-O2-C3-C4 -74°; O2-C3-C5-Cl6 -174°, 0.003
3: C1-O2-C3-C4 -67°; O2-C3-C5-Cl6 69°, 0.049
4: C1-O2-C3-C4 51°; O2-C3-C5-Cl6 -167°, 0.091
5: C1-O2-C3-C4 71°; O2-C3-C5-Cl6 -55°, 0.098

CSCNC(=O)[C@H](N)C1CC1:

1: C1-S2-C3-N4 -65°; S2-C3-N4-C5 104°; C3-N4-C5-O6 4°; N4-C5-C7-N8 26°; C5-C7-N8-H19 78°, 0.000
2: C1-S2-C3-N4 65°; S2-C3-N4-C5 -103°; C3-N4-C5-O6 -8°; N4-C5-C7-N8 19°; C5-C7-N8-H19 -174°, 0.038
3: C1-S2-C3-N4 -65°; S2-C3-N4-C5 104°; C3-N4-C5-O6 7°; N4-C5-C7-N8 148°; C5-C7-N8-H19 42°, 0.060
4: C1-S2-C3-N4 -66°; S2-C3-N4-C5 105°; C3-N4-C5-O6 2°; N4-C5-C7-N8 22°; C5-C7-N8-H19 72°, 0.074
5: C1-S2-C3-N4 69°; S2-C3-N4-C5 -108°; C3-N4-C5-O6 2°; N4-C5-C7-N8 -3°; C5-C7-N8-H19 -97°; hydrogen bond N4-H···N8 2.08 Å, 0.080

C=C[C@H](CC)N/C=C\C#CC:

1: C1-C2-C3-C4 122°; C2-C3-C4-C5 171°; C2-C3-N6-C7 -75°; C3-N6-C7-C8 152°, 0.000
2: C1-C2-C3-C4 123°; C2-C3-C4-C5 -66°; C2-C3-N6-C7 -75°; C3-N6-C7-C8 152°, 0.017
3: C1-C2-C3-C4 -118°; C2-C3-C4-C5 65°; C2-C3-N6-C7 -63°; C3-N6-C7-C8 -153°, 0.025
4: C1-C2-C3-C4 -121°; C2-C3-C4-C5 63°; C2-C3-N6-C7 -65°; C3-N6-C7-C8 152°, 0.041
5: C1-C2-C3-C4 -120°; C2-C3-C4-C5 174°; C2-C3-N6-C7 -68°; C3-N6-C7-C8 153°, 0.044